Electron affinities of radicals, calculated (isolated molecules, 298.15 K, from a machine-learned potential, ±3 kJ/mol)

{"radical": "CC(C)(C)C1CC[C](S(C)(=O)=O)CC1C#N", "anion": "CC(C)(C)C1CC[C-](S(C)(=O)=O)CC1C#N", "electron_affinity_kj_per_mol": 207}
{"radical": "[CH2]S(=O)(=O)C1CCC(C(C)(C)C)C(C#N)C1", "anion": "[CH2-]S(=O)(=O)C1CCC(C(C)(C)C)C(C#N)C1", "electron_affinity_kj_per_mol": 239}
{"radical": "CC(C)(C)C1CCC(S(C)(=O)=O)C[C]1C#N", "anion": "CC(C)(C)C1CCC(S(C)(=O)=O)C[C-]1C#N", "electron_affinity_kj_per_mol": 180}
{"radical": "[C]#CCC=Cc1cccc([N+](=O)[O-])c1", "anion": "[C-]#CCC=Cc1cccc([N+](=O)[O-])c1", "electron_affinity_kj_per_mol": 321}